# Calculated proton affinities (isolated molecules, 298.15 K, machine-learned potential, ±0.5 kcal/mol)

## O=C(O)C(=O)C[N+](=O)[O-]

ion formed: atom; proton affinity (kcal/mol)
O=C(C[N+](=O)[O-])C(O)=[OH+]: O; 180.5
O=C([OH2+])C(=O)C[N+](=O)[O-]: O; 159.1

## O=C(O)C(=O)Cc1ccc(C(F)(F)F)cc1

O=C(Cc1ccc(C(F)(F)F)cc1)C(O)=[OH+]: O; 186.0
O=C(O)C(=[OH+])Cc1ccc(C(F)(F)F)cc1: O; 185.6
O=C([OH2+])C(=O)Cc1ccc(C(F)(F)F)cc1: O; 166.9

## O=C(O)C(=O)Cc1ccco1

O=C(Cc1ccco1)C(O)=[OH+]: O; 193.2
O=C(O)C(=[OH+])Cc1ccco1: O; 188.2
O=C([OH2+])C(=O)Cc1ccco1: O; 170.1

## C#CCC(=O)C=CCBr

C#CCC(=[OH+])C=CCBr: O; 203.4

## C#CCC(=O)C=CCC(=O)O

C#CCC(=[OH+])C=CCC(=O)O: O; 210.2

## C#CCC(=O)C=CCC(C)=O

C#CCC(=O)C=CCC(C)=[OH+]: O; 214.0
C#CCC(=[OH+])C=CCC(C)=O: O; 208.0

## C#CCC(=O)C=CCC(F)(F)F

C#CCC(=[OH+])C=CCC(F)(F)F: O; 200.8

## C#CCC(=O)C=CCC1CC1

C#CCC(=[OH+])C=CCC1CC1: O; 209.9